Enthalpies of isomers, calculated (isolated molecules, 298.15 K)

**C9H14O2S (±0.2 kcal/mol)**

| isomer | enthalpy above the lowest of these (kcal/mol) |
| --- | --- |
| C=C[C@H](OC/C=C/SC)C(C)=O | 0.0 |
| C=C[C@H](OC/C=C\SC)C(C)=O | 0.1 |

**C6H6N2O3 (±0.2 kcal/mol)**

| isomer | enthalpy above the lowest of these (kcal/mol) |
| --- | --- |
| N#CCCC(=O)/C=C/[N+](=O)[O-] | 0.0 |
| N#CCCC(=O)/C=C\[N+](=O)[O-] | 2.6 |

**C14H19NO (±0.3 kcal/mol)**

| isomer | enthalpy above the lowest of these (kcal/mol) |
| --- | --- |
| C=C[C@H](Cc1ccccc1)OC/C=C/CN | 0.0 |
| C=C[C@H](Cc1ccccc1)OC/C=C\CN | 1.8 |

**C12H11N3O2 (±0.3 kcal/mol)**

| isomer | enthalpy above the lowest of these (kcal/mol) |
| --- | --- |
| CC(=O)N[C@H]1C(=O)N[C@H]1c1ccc(C#N)cc1 | 0.0 |
| CC(=O)N[C@H]1C(=O)N[C@@H]1c1ccc(C#N)cc1 | 0.2 |

**C13H15F3N4O (±0.3 kcal/mol)**

| isomer | enthalpy above the lowest of these (kcal/mol) |
| --- | --- |
| O=C(Nc1ccnc(C(F)(F)F)n1)N[C@H]1C[C@H]2CCC[C@H]21 | 0.0 |
| O=C(Nc1ccnc(C(F)(F)F)n1)N[C@H]1C[C@@H]2CCC[C@@H]21 | 0.7 |
| O=C(Nc1ccnc(C(F)(F)F)n1)N[C@H]1C[C@H]2CCC[C@@H]21 | 21.3 |
| O=C(Nc1ccnc(C(F)(F)F)n1)N[C@H]1C[C@@H]2CCC[C@H]21 | 23.1 |

**C11H13NO3 (±0.7 kcal/mol)**

| isomer | enthalpy above the lowest of these (kcal/mol) |
| --- | --- |
| CC(=O)O/C=C(\O)Cc1ccc(N)cc1 | 0.0 |
| C[C@H]1COc2c(C=O)cnc(CCO)c21 | 9.2 |
| CC(C)CC(=O)c1cccc([N+](=O)[O-])c1 | 56.0 |

**C13H19N5O4S (±0.3 kcal/mol)**

| isomer | enthalpy above the lowest of these (kcal/mol) |
| --- | --- |
| COC(=O)c1cnncc1NC(=O)[C@H]1CS[C@H](O)NC[C@H]1CN | 0.0 |
| COC(=O)c1cnncc1NC(=O)[C@H]1CS[C@@H](O)NC[C@@H]1CN | 0.2 |
| COC(=O)c1cnncc1NC(=O)[C@H]1CS[C@H](O)NC[C@@H]1CN | 0.6 |
| COC(=O)c1cnncc1NC(=O)[C@H]1CS[C@@H](O)NC[C@H]1CN | 1.5 |

**C9H14O2 (±0.2 kcal/mol)**

| isomer | enthalpy above the lowest of these (kcal/mol) |
| --- | --- |
| C=CO[C@H](/C=C/OC)C(=C)C | 0.0 |
| C=CO[C@H](/C=C\OC)C(=C)C | 1.4 |